Bond dissociation enthalpies (calculated, isolated molecules, 298.15 K, some bonds left out, machine-learned potential, ±2 kJ/mol)

**CC(CCCN)c1ccccc1**

| bond | radicals formed | bond dissociation enthalpy (kJ/mol) |
| --- | --- | --- |
| C-C | C[CH]c1ccccc1 + [CH2]CCN | 319.6 |
| C-C | methyl radical ([CH3]) + NCCC[CH]c1ccccc1 | 323.0 |
| C-C | [CH2]CC(C)c1ccccc1 + [CH2]N | 343.0 |
| C-N | [CH2]CCC(C)c1ccccc1 + amino radical ([NH2]) | 356.5 |
| C-H | C[C](CCCN)c1ccccc1 + hydrogen atom ([H]) | 363.7 |
| C-C | [CH2]C(C)c1ccccc1 + [CH2]CN | 375.3 |
| C-H | CC(CC[CH]N)c1ccccc1 + hydrogen atom ([H]) | 382.8 |
| C-H | CC([CH]CCN)c1ccccc1 + hydrogen atom ([H]) | 411.8 |
| C-H | CC(C[CH]CN)c1ccccc1 + hydrogen atom ([H]) | 413.6 |
| N-H | CC(CCC[NH])c1ccccc1 + hydrogen atom ([H]) | 415.5 |
| C-C | C[CH]CCCN + phenyl radical ([c]1ccccc1) | 424.2 |
| C-H | [CH2]C(CCCN)c1ccccc1 + hydrogen atom ([H]) | 424.9 |
| C-H | CC(CCCN)c1[c]cccc1 + hydrogen atom ([H]) | 468.4 |
| C-H | CC(CCCN)c1c[c]ccc1 + hydrogen atom ([H]) | 469.8 |
| C-H | CC(CCCN)c1cc[c]cc1 + hydrogen atom ([H]) | 472.1 |

**C#CCN(C)C(=O)CC(F)(F)F**

| bond | radicals formed | bond dissociation enthalpy (kJ/mol) |
| --- | --- | --- |
| C-N | C#C[CH2] + C[N]C(=O)CC(F)(F)F | 319.1 |
| C-H | C#C[CH]N(C)C(=O)CC(F)(F)F + hydrogen atom ([H]) | 345.2 |
| C-C | C#CCN(C)[C]=O + [CH2]C(F)(F)F | 355.8 |
| C-N | C#CC[N]C(=O)CC(F)(F)F + methyl radical ([CH3]) | 377.6 |
| C-N | C#CC[N]C + O=[C]CC(F)(F)F | 383.9 |
| C-H | C#CCN([CH2])C(=O)CC(F)(F)F + hydrogen atom ([H]) | 392.6 |
| C-C | C#CCN(C)C([CH2])=O + F[C](F)F | 395.1 |
| C-H | C#CCN(C)C(=O)[CH]C(F)(F)F + hydrogen atom ([H]) | 420.3 |
| C-C | [C]#C + [CH2]N(C)C(=O)CC(F)(F)F | 483.2 |
| C-F | C#CCN(C)C(=O)C[C](F)F + fluorine atom ([F]) | 530.4 |
| C-H | [C]#CCN(C)C(=O)CC(F)(F)F + hydrogen atom ([H]) | 558.6 |

**c1cc2c(s1)CCC2**

| bond | radicals formed | bond dissociation enthalpy (kJ/mol) |
| --- | --- | --- |
| C-H | [CH]1CCc2ccsc21 + hydrogen atom ([H]) | 354.0 |
| C-H | [CH]1CCc2sccc21 + hydrogen atom ([H]) | 368.3 |
| C-H | [CH]1Cc2ccsc2C1 + hydrogen atom ([H]) | 406.1 |
| C-H | [c]1csc2c1CCC2 + hydrogen atom ([H]) | 481.7 |
| C-H | [c]1cc2c(s1)CCC2 + hydrogen atom ([H]) | 489.2 |

**COC1CCC2CCCNC21**

| bond | radicals formed | bond dissociation enthalpy (kJ/mol) |
| --- | --- | --- |
| C-O | methyl radical ([CH3]) + [O]C1CCC2CCCNC12 | 335.3 |
| C-O | methoxy radical (C[O]) + [CH]1CCC2CCCNC12 | 359.0 |
| C-H | COC1CCC2CCCN[C]21 + hydrogen atom ([H]) | 374.4 |
| C-H | COC1CCC2CC[CH]NC21 + hydrogen atom ([H]) | 385.1 |
| C-H | CO[C]1CCC2CCCNC12 + hydrogen atom ([H]) | 396.3 |
| N-H | COC1CCC2CCC[N]C21 + hydrogen atom ([H]) | 396.4 |
| C-H | COC1CC[C]2CCCNC21 + hydrogen atom ([H]) | 405.6 |
| C-H | [CH2]OC1CCC2CCCNC21 + hydrogen atom ([H]) | 408.5 |
| C-H | COC1[CH]CC2CCCNC21 + hydrogen atom ([H]) | 409.7 |
| C-H | COC1C[CH]C2CCCNC21 + hydrogen atom ([H]) | 409.8 |
| C-H | COC1CCC2[CH]CCNC21 + hydrogen atom ([H]) | 412.4 |
| C-H | COC1CCC2C[CH]CNC21 + hydrogen atom ([H]) | 419.9 |

**N#CCCC(=O)N=CC(=O)O**

| bond | radicals formed | bond dissociation enthalpy (kJ/mol) |
| --- | --- | --- |
| C-C | [CH2]CC#N + O=[C]N=CC(=O)O | 259.6 |
| C-C | [CH2]C#N + [CH2]C(=O)N=CC(=O)O | 324.3 |
| C-N | N#CCC[C]=O + [N]=CC(=O)O | 325.7 |
| C-C | [CH]=NC(=O)CCC#N + O=[C]O | 372.3 |
| C-H | N#C[CH]CC(=O)N=CC(=O)O + hydrogen atom ([H]) | 393.3 |
| C-H | N#CC[CH]C(=O)N=CC(=O)O + hydrogen atom ([H]) | 397.3 |
| C-H | N#CCCC(=O)N=[C]C(=O)O + hydrogen atom ([H]) | 417.9 |
| C-O | N#CCCC(=O)N=C[C]=O + hydroxyl radical ([OH]) | 422.1 |
| C-C | [C]#N + [CH2]CC(=O)N=CC(=O)O | 502.6 |

**C=CC1=CCC1**

| bond | radicals formed | bond dissociation enthalpy (kJ/mol) |
| --- | --- | --- |
| C-H | C=CC1=C[CH]C1 + hydrogen atom ([H]) | 356.0 |
| C-H | C=CC1=CC[CH]1 + hydrogen atom ([H]) | 390.1 |
| C-H | C=[C]C1=CCC1 + hydrogen atom ([H]) | 454.2 |
| C-H | C=CC1=[C]CC1 + hydrogen atom ([H]) | 467.1 |
| C-H | [CH]=CC1=CCC1 + hydrogen atom ([H]) | 468.3 |
| C-C | vinyl radical ([CH]=C) + [C]1=CCC1 | 496.7 |

**Cc1cscc1N(C)C**

| bond | radicals formed | bond dissociation enthalpy (kJ/mol) |
| --- | --- | --- |
| C-N | C[N]c1cscc1C + methyl radical ([CH3]) | 278.0 |
| C-H | [CH2]c1cscc1N(C)C + hydrogen atom ([H]) | 375.3 |
| C-H | [CH2]N(C)c1cscc1C + hydrogen atom ([H]) | 386.4 |
| C-N | Cc1[c]csc1 + C[N]C | 401.4 |
| C-C | methyl radical ([CH3]) + CN(C)c1[c]csc1 | 437.2 |
| C-H | Cc1[c]scc1N(C)C + hydrogen atom ([H]) | 490.1 |
| C-H | Cc1cs[c]c1N(C)C + hydrogen atom ([H]) | 491.6 |

**Oc1ccc(C(F)(F)F)o1**

| bond | radicals formed | bond dissociation enthalpy (kJ/mol) |
| --- | --- | --- |
| O-H | [O]c1ccc(C(F)(F)F)o1 + hydrogen atom ([H]) | 294.1 |
| C-F | Oc1ccc([C](F)F)o1 + fluorine atom ([F]) | 496.7 |
| C-O | hydroxyl radical ([OH]) + FC(F)(F)c1cc[c]o1 | 499.3 |
| C-H | Oc1c[c]c(C(F)(F)F)o1 + hydrogen atom ([H]) | 505.9 |
| C-H | Oc1[c]cc(C(F)(F)F)o1 + hydrogen atom ([H]) | 511.8 |